Isomers (calculated, isolated molecules, 298.15 K)

C17H24FN3O2 (±4 kJ/mol):

isomer	enthalpy above the lowest of these (kJ/mol)
NC(=O)[C@]1(C[C@@H](F)c2c[nH]cn2)C[C@H]2CCCC[C@@H]2C[C@H]1C=O	0
O=C(OCCNC1(F)CCCC1)C1(CCc2ccncn2)CC1	122

C4H7FO (±0.7 kJ/mol):

isomer	enthalpy above the lowest of these (kJ/mol)
C[C@H]1O[C@H]1CF	5
C[C@H]1O[C@@H]1CF	0

C7H6FN3O3 (±3 kJ/mol):

isomer	enthalpy above the lowest of these (kJ/mol)
O=C(Nc1ccc(F)cc1)N[N+](=O)[O-]	345
NC(=O)Nc1c(O)cc(C=O)nc1F	0
C=C(C(=O)NC(N)=O)c1nocc1F	190
COC(=O)c1nncc(C(N)=O)c1F	169

C11H17NO (±1 kJ/mol):

isomer	enthalpy above the lowest of these (kJ/mol)
C#C[C@H]1CCCC[C@@]1(NC=C)OC	13
C#C[C@H]1CCCC[C@]1(NC=C)OC	0